## Reaction energies, computed (gas phase, 298.15 K, from a machine-learned potential, ±0.5 kcal/mol)

| reaction | type | ΔH (kcal/mol) | ΔG (kcal/mol) |
| --- | --- | --- | --- |
| NC(=O)C=CP + BrBr (bromine) -> NC(=O)C(Br)C(P)Br | addition of bromine to the C=C bond | -22.5 | -11.0 |
| O=C(O)CC=CP + CN (methylamine) -> CNC(=O)CC=CP + O (water) | condensation of the acid with methylamine | -6.4 | -5.5 |
| O=CC=CP + Br (hydrogen bromide) -> O=CC(Br)CP | addition of hydrogen bromide to the C=C bond | -13.6 | -2.8 |
| O=[N+]([O-])C=CP + BrBr (bromine) -> O=[N+]([O-])C(Br)C(P)Br | addition of bromine to the C=C bond | -20.3 | -9.4 |
| O=[N+]([O-])c1ccc(C=CP)cc1 + ClCl (chlorine) -> O=[N+]([O-])c1ccc(C=CP)cc1Cl + Cl (hydrogen chloride) | chlorination of the aromatic ring | -21.7 | -21.0 |
| OB(O)C=CP + BrBr (bromine) -> OB(O)C(Br)C(P)Br | addition of bromine to the C=C bond | -24.3 | -13.0 |
| OC=CP + O (water) -> OC(O)CP | addition of water to the C=C bond | -12.8 | -1.7 |
| OCC=CP + O (water) -> OCCC(O)P | addition of water to the C=C bond | -9.6 | 2.2 |